# Geometry and vibrations of CC(=O)N[C@@H]1Cc2c[nH]cc2CS1, C9H12N2OS, computed (isolated molecules, Å, at the energy minimum)

25
CC(=O)N[C@@H]1Cc2c[nH]cc2CS1
C 3.5665 -0.1945 0.3939
C 2.3982 -1.0376 -0.0539
O 2.5014 -1.8857 -0.9263
N 1.2304 -0.8160 0.5991
C 0.0340 -1.5692 0.2719
C -0.6123 -1.0527 -1.0215
C -1.0802 0.3448 -0.8157
C -0.7774 1.5187 -1.4576
N -1.3969 2.5348 -0.7746
C -2.0814 2.0311 0.3009
C -1.9016 0.6698 0.2969
C -2.4072 -0.3888 1.2060
S -1.0816 -1.5511 1.7125
H 4.2075 -0.8011 1.0315
H 4.1400 0.0964 -0.4813
H 3.2599 0.6917 0.9455
H 1.1522 -0.0748 1.2716
H 0.3333 -2.6058 0.1290
H -1.4427 -1.7146 -1.2789
H 0.1347 -1.1274 -1.8109
H -0.1751 1.7149 -2.3268
H -1.3702 3.5015 -1.0353
H -2.6362 2.6725 0.9624
H -2.8032 0.0167 2.1350
H -3.1920 -0.9734 0.7266

Harmonic vibrations (cm^-1): 32, 54, 60, 68, 113, 172, 230, 255, 274, 344, 374, 399, 404, 439, 469, 559, 590, 627, 633, 642, 693, 718, 750, 754, 791, 807, 894, 922, 930, 980, 1006, 1014, 1059, 1076, 1105, 1127, 1152, 1184, 1216, 1233, 1261, 1271, 1285, 1323, 1352, 1390, 1406, 1433, 1477, 1479, 1482, 1492, 1494, 1528, 1573, 1638, 1735, 3037, 3052, 3056, 3096, 3106, 3113, 3135, 3158, 3263, 3266, 3653, 3695
Zero-point energy: 5.542 eV
Entropy at 298.15 K (vibrations below 60 cm^-1 counted as 60): 470.5 J/(mol K)
Rotational constants (GHz): 1.024, 0.563, 0.436